Calculated electron affinities of radicals (isolated molecules, 298.15 K, machine-learned potential, ±2 kJ/mol)

| radical | anion | electron affinity (kJ/mol) |
| --- | --- | --- |
| C=CCOC(=O)[C](N)CC | C=CCOC(=O)[C-](N)CC | 97 |
| C=CCOC(=O)C([NH])CC | C=CCOC(=O)C([NH-])CC | 123 |